**Conformers, computed (gas phase, atoms numbered as in the SMILES, hydrogens last, from a machine-learned potential, ±0.1 kcal/mol)**

C#Cc1cccc(/C=C/SC)c1:

{"conformer": "1", "shape": "C6-C7-C8-C9 -163°; C8-C9-S10-C11 -150°", "relative_energy_kcal_per_mol": 0.00}
{"conformer": "2", "shape": "C6-C7-C8-C9 -160°; C8-C9-S10-C11 -146°", "relative_energy_kcal_per_mol": 0.02}
{"conformer": "3", "shape": "C6-C7-C8-C9 -17°; C8-C9-S10-C11 148°", "relative_energy_kcal_per_mol": 0.07}
{"conformer": "4", "shape": "C6-C7-C8-C9 6°; C8-C9-S10-C11 -155°", "relative_energy_kcal_per_mol": 0.14}

O=[N+]([O-])/C=C/COC(F)(F)F:

{"conformer": "1", "shape": "O1-N2-C4-C5 0°; C4-C5-C6-O7 0°; C5-C6-O7-C8 -179°; C6-O7-C8-F9 60°", "relative_energy_kcal_per_mol": 0.00}
{"conformer": "2", "shape": "O1-N2-C4-C5 -1°; C4-C5-C6-O7 128°; C5-C6-O7-C8 174°; C6-O7-C8-F9 59°", "relative_energy_kcal_per_mol": 1.33}
{"conformer": "3", "shape": "O1-N2-C4-C5 1°; C4-C5-C6-O7 133°; C5-C6-O7-C8 -88°; C6-O7-C8-F9 -62°", "relative_energy_kcal_per_mol": 1.77}

C=C(C)Cc1cccc(C(=O)O)c1:

{"conformer": "1", "shape": "C1-C2-C4-C5 116°; C2-C4-C5-C6 -66°; C8-C9-C10-O11 -178°; C9-C10-O12-H24 -180°", "relative_energy_kcal_per_mol": 0.00}
{"conformer": "2", "shape": "C1-C2-C4-C5 -116°; C2-C4-C5-C6 72°; C8-C9-C10-O11 1°; C9-C10-O12-H24 -180°", "relative_energy_kcal_per_mol": 0.13}
{"conformer": "3", "shape": "C1-C2-C4-C5 -116°; C2-C4-C5-C6 -111°; C8-C9-C10-O11 1°; C9-C10-O12-H24 -180°", "relative_energy_kcal_per_mol": 0.19}
{"conformer": "4", "shape": "C1-C2-C4-C5 116°; C2-C4-C5-C6 107°; C8-C9-C10-O11 180°; C9-C10-O12-H24 180°", "relative_energy_kcal_per_mol": 0.25}
{"conformer": "5", "shape": "C1-C2-C4-C5 0°; C2-C4-C5-C6 90°; C8-C9-C10-O11 0°; C9-C10-O12-H24 -180°", "relative_energy_kcal_per_mol": 0.31}

N#Cc1ccc(CCCF)cc1:

{"conformer": "1", "shape": "C5-C6-C7-C8 -80°; C6-C7-C8-C9 -61°; C7-C8-C9-F10 -57°", "relative_energy_kcal_per_mol": 0.00}
{"conformer": "2", "shape": "C5-C6-C7-C8 91°; C6-C7-C8-C9 -180°; C7-C8-C9-F10 -62°", "relative_energy_kcal_per_mol": 0.55}
{"conformer": "3", "shape": "C5-C6-C7-C8 89°; C6-C7-C8-C9 -180°; C7-C8-C9-F10 180°", "relative_energy_kcal_per_mol": 1.35}
{"conformer": "4", "shape": "C5-C6-C7-C8 -109°; C6-C7-C8-C9 63°; C7-C8-C9-F10 178°", "relative_energy_kcal_per_mol": 1.37}
{"conformer": "5", "shape": "C5-C6-C7-C8 106°; C6-C7-C8-C9 -72°; C7-C8-C9-F10 66°", "relative_energy_kcal_per_mol": 2.26}